# Bonds broken and formed (computed, isolated molecules, 298.15 K, bond dissociation enthalpies in kJ/mol, ±1.9 kJ/mol)

C=CCN=CC + OO → C=CCO + CC=NO; broken C-N in C=CCN=CC 250.8, O-O in OO 209.5; formed C-O in C=CCO 331.2, N-O in CC=NO 258.1; ΔH 460.3 - 589.3 = -129.0 kJ/mol